A relaxed molecule, calculated positions (Å). Atoms in the order of the SMILES, hydrogens last

CS(=O)(=O)CC(=C=O)c1ccncc1

Positions:
C1 2.470 -0.046 0.205
S2 2.044 -1.758 0.238
O3 1.938 -2.165 1.609
O4 2.908 -2.462 -0.663
C5 0.389 -1.830 -0.448
C6 -0.611 -1.033 0.333
C7 -1.061 -1.563 1.467
O8 -1.476 -2.017 2.443
C9 -1.054 0.317 -0.032
C10 -0.632 0.938 -1.209
C11 -1.087 2.219 -1.506
N12 -1.914 2.922 -0.732
C13 -2.314 2.323 0.395
C14 -1.923 1.053 0.783
H15 1.741 0.519 0.779
H16 2.518 0.293 -0.826
H17 3.451 0.017 0.670
H18 0.180 -2.901 -0.433
H19 0.437 -1.520 -1.489
H20 0.037 0.452 -1.903
H21 -0.764 2.701 -2.419
H22 -2.985 2.894 1.023
H23 -2.295 0.646 1.715